Enthalpies of homolysis (calculated, isolated molecules, 298.15 K, some bonds left out, ±0.5 kcal/mol)

CC(=O)c1ccncc1C(C)=O:

{"bond": "C-C", "radicals_formed": "C[C]=O (acetyl radical) + CC(=O)c1[c]ccnc1", "enthalpy_of_homolysis_kcal_per_mol": 91.7}
{"bond": "C-C", "radicals_formed": "CC(=O)c1[c]cncc1 + C[C]=O (acetyl radical)", "enthalpy_of_homolysis_kcal_per_mol": 93.1}
{"bond": "C-C", "radicals_formed": "CC(=O)c1ccncc1[C]=O + [CH3] (methyl radical)", "enthalpy_of_homolysis_kcal_per_mol": 86.4}
{"bond": "C-H", "radicals_formed": "[CH2]C(=O)c1ccncc1C(C)=O + [H] (hydrogen atom)", "enthalpy_of_homolysis_kcal_per_mol": 96.5}
{"bond": "C-H", "radicals_formed": "CC(=O)c1[c]cncc1C(C)=O + [H] (hydrogen atom)", "enthalpy_of_homolysis_kcal_per_mol": 113.5}
{"bond": "C-H", "radicals_formed": "CC(=O)c1c[c]ncc1C(C)=O + [H] (hydrogen atom)", "enthalpy_of_homolysis_kcal_per_mol": 107.8}
{"bond": "C-H", "radicals_formed": "CC(=O)c1[c]nccc1C(C)=O + [H] (hydrogen atom)", "enthalpy_of_homolysis_kcal_per_mol": 106.0}
{"bond": "C-H", "radicals_formed": "[CH2]C(=O)c1cnccc1C(C)=O + [H] (hydrogen atom)", "enthalpy_of_homolysis_kcal_per_mol": 96.4}

CC(=O)c1ccncc1C(C)C:

{"bond": "C-C", "radicals_formed": "[CH3] (methyl radical) + CC(C)c1cnccc1[C]=O", "enthalpy_of_homolysis_kcal_per_mol": 83.3}
{"bond": "C-C", "radicals_formed": "C[C]=O (acetyl radical) + CC(C)c1[c]ccnc1", "enthalpy_of_homolysis_kcal_per_mol": 92.1}
{"bond": "C-C", "radicals_formed": "CC(=O)c1[c]cncc1 + C[CH]C (isopropyl radical)", "enthalpy_of_homolysis_kcal_per_mol": 97.7}
{"bond": "C-C", "radicals_formed": "C[CH]c1cnccc1C(C)=O + [CH3] (methyl radical)", "enthalpy_of_homolysis_kcal_per_mol": 75.7}
{"bond": "C-H", "radicals_formed": "[CH2]C(=O)c1ccncc1C(C)C + [H] (hydrogen atom)", "enthalpy_of_homolysis_kcal_per_mol": 95.4}
{"bond": "C-H", "radicals_formed": "CC(=O)c1[c]cncc1C(C)C + [H] (hydrogen atom)", "enthalpy_of_homolysis_kcal_per_mol": 111.5}
{"bond": "C-H", "radicals_formed": "CC(=O)c1c[c]ncc1C(C)C + [H] (hydrogen atom)", "enthalpy_of_homolysis_kcal_per_mol": 107.8}
{"bond": "C-H", "radicals_formed": "CC(=O)c1ccn[c]c1C(C)C + [H] (hydrogen atom)", "enthalpy_of_homolysis_kcal_per_mol": 105.8}
{"bond": "C-H", "radicals_formed": "C[C](C)c1cnccc1C(C)=O + [H] (hydrogen atom)", "enthalpy_of_homolysis_kcal_per_mol": 88.4}
{"bond": "C-H", "radicals_formed": "[CH2]C(C)c1cnccc1C(C)=O + [H] (hydrogen atom)", "enthalpy_of_homolysis_kcal_per_mol": 102.0}

CC(=O)c1ccncc1C(F)(F)F:

{"bond": "C-C", "radicals_formed": "[CH3] (methyl radical) + O=[C]c1ccncc1C(F)(F)F", "enthalpy_of_homolysis_kcal_per_mol": 84.4}
{"bond": "C-C", "radicals_formed": "C[C]=O (acetyl radical) + FC(F)(F)c1[c]ccnc1", "enthalpy_of_homolysis_kcal_per_mol": 92.1}
{"bond": "C-C", "radicals_formed": "CC(=O)c1[c]cncc1 + F[C](F)F", "enthalpy_of_homolysis_kcal_per_mol": 103.7}
{"bond": "C-F", "radicals_formed": "CC(=O)c1ccncc1[C](F)F + [F] (fluorine atom)", "enthalpy_of_homolysis_kcal_per_mol": 118.2}
{"bond": "C-H", "radicals_formed": "[CH2]C(=O)c1ccncc1C(F)(F)F + [H] (hydrogen atom)", "enthalpy_of_homolysis_kcal_per_mol": 95.2}
{"bond": "C-H", "radicals_formed": "CC(=O)c1[c]cncc1C(F)(F)F + [H] (hydrogen atom)", "enthalpy_of_homolysis_kcal_per_mol": 113.4}
{"bond": "C-H", "radicals_formed": "CC(=O)c1c[c]ncc1C(F)(F)F + [H] (hydrogen atom)", "enthalpy_of_homolysis_kcal_per_mol": 108.1}
{"bond": "C-H", "radicals_formed": "CC(=O)c1ccn[c]c1C(F)(F)F + [H] (hydrogen atom)", "enthalpy_of_homolysis_kcal_per_mol": 108.1}

CC(=O)c1ccncc1C(N)=O:

{"bond": "C-C", "radicals_formed": "[CH3] (methyl radical) + NC(=O)c1cnccc1[C]=O", "enthalpy_of_homolysis_kcal_per_mol": 85.3}
{"bond": "C-C", "radicals_formed": "C[C]=O (acetyl radical) + NC(=O)c1[c]ccnc1", "enthalpy_of_homolysis_kcal_per_mol": 91.1}
{"bond": "C-C", "radicals_formed": "CC(=O)c1[c]cncc1 + N[C]=O", "enthalpy_of_homolysis_kcal_per_mol": 96.2}
{"bond": "C-N", "radicals_formed": "CC(=O)c1ccncc1[C]=O + [NH2] (amino radical)", "enthalpy_of_homolysis_kcal_per_mol": 99.8}
{"bond": "C-H", "radicals_formed": "[CH2]C(=O)c1ccncc1C(N)=O + [H] (hydrogen atom)", "enthalpy_of_homolysis_kcal_per_mol": 95.9}
{"bond": "C-H", "radicals_formed": "CC(=O)c1[c]cncc1C(N)=O + [H] (hydrogen atom)", "enthalpy_of_homolysis_kcal_per_mol": 112.2}
{"bond": "C-H", "radicals_formed": "CC(=O)c1c[c]ncc1C(N)=O + [H] (hydrogen atom)", "enthalpy_of_homolysis_kcal_per_mol": 107.8}
{"bond": "C-H", "radicals_formed": "CC(=O)c1ccn[c]c1C(N)=O + [H] (hydrogen atom)", "enthalpy_of_homolysis_kcal_per_mol": 104.6}
{"bond": "N-H", "radicals_formed": "CC(=O)c1ccncc1C([NH])=O + [H] (hydrogen atom)", "enthalpy_of_homolysis_kcal_per_mol": 111.6}

CC(=O)c1ccncc1Cc1ccccc1:

{"bond": "C-C", "radicals_formed": "[CH3] (methyl radical) + O=[C]c1ccncc1Cc1ccccc1", "enthalpy_of_homolysis_kcal_per_mol": 85.1}
{"bond": "C-C", "radicals_formed": "C[C]=O (acetyl radical) + [c]1ccncc1Cc1ccccc1", "enthalpy_of_homolysis_kcal_per_mol": 95.6}
{"bond": "C-C", "radicals_formed": "CC(=O)c1[c]cncc1 + [CH2]c1ccccc1 (benzyl radical)", "enthalpy_of_homolysis_kcal_per_mol": 90.0}
{"bond": "C-C", "radicals_formed": "[CH2]c1cnccc1C(C)=O + [c]1ccccc1 (phenyl radical)", "enthalpy_of_homolysis_kcal_per_mol": 91.4}
{"bond": "C-H", "radicals_formed": "[CH2]C(=O)c1ccncc1Cc1ccccc1 + [H] (hydrogen atom)", "enthalpy_of_homolysis_kcal_per_mol": 96.1}
{"bond": "C-H", "radicals_formed": "CC(=O)c1[c]cncc1Cc1ccccc1 + [H] (hydrogen atom)", "enthalpy_of_homolysis_kcal_per_mol": 112.5}
{"bond": "C-H", "radicals_formed": "CC(=O)c1c[c]ncc1Cc1ccccc1 + [H] (hydrogen atom)", "enthalpy_of_homolysis_kcal_per_mol": 107.5}
{"bond": "C-H", "radicals_formed": "CC(=O)c1ccn[c]c1Cc1ccccc1 + [H] (hydrogen atom)", "enthalpy_of_homolysis_kcal_per_mol": 107.3}
{"bond": "C-H", "radicals_formed": "CC(=O)c1ccncc1[CH]c1ccccc1 + [H] (hydrogen atom)", "enthalpy_of_homolysis_kcal_per_mol": 85.2}
{"bond": "C-H", "radicals_formed": "CC(=O)c1ccncc1Cc1[c]cccc1 + [H] (hydrogen atom)", "enthalpy_of_homolysis_kcal_per_mol": 113.4}
{"bond": "C-H", "radicals_formed": "CC(=O)c1ccncc1Cc1c[c]ccc1 + [H] (hydrogen atom)", "enthalpy_of_homolysis_kcal_per_mol": 112.6}
{"bond": "C-H", "radicals_formed": "CC(=O)c1ccncc1Cc1cc[c]cc1 + [H] (hydrogen atom)", "enthalpy_of_homolysis_kcal_per_mol": 112.9}

CC(=O)c1ccncc1Cl:

{"bond": "C-C", "radicals_formed": "[CH3] (methyl radical) + O=[C]c1ccncc1Cl", "enthalpy_of_homolysis_kcal_per_mol": 84.6}
{"bond": "C-C", "radicals_formed": "C[C]=O (acetyl radical) + Clc1[c]ccnc1", "enthalpy_of_homolysis_kcal_per_mol": 94.3}
{"bond": "C-Cl", "radicals_formed": "CC(=O)c1[c]cncc1 + [Cl] (chlorine atom)", "enthalpy_of_homolysis_kcal_per_mol": 92.2}
{"bond": "C-H", "radicals_formed": "[CH2]C(=O)c1ccncc1Cl + [H] (hydrogen atom)", "enthalpy_of_homolysis_kcal_per_mol": 95.2}
{"bond": "C-H", "radicals_formed": "CC(=O)c1[c]cncc1Cl + [H] (hydrogen atom)", "enthalpy_of_homolysis_kcal_per_mol": 114.8}
{"bond": "C-H", "radicals_formed": "CC(=O)c1c[c]ncc1Cl + [H] (hydrogen atom)", "enthalpy_of_homolysis_kcal_per_mol": 108.8}
{"bond": "C-H", "radicals_formed": "CC(=O)c1ccn[c]c1Cl + [H] (hydrogen atom)", "enthalpy_of_homolysis_kcal_per_mol": 108.6}

CC(=O)c1ccncc1F:

{"bond": "C-C", "radicals_formed": "[CH3] (methyl radical) + O=[C]c1ccncc1F", "enthalpy_of_homolysis_kcal_per_mol": 86.8}
{"bond": "C-C", "radicals_formed": "C[C]=O (acetyl radical) + Fc1[c]ccnc1", "enthalpy_of_homolysis_kcal_per_mol": 96.9}
{"bond": "C-F", "radicals_formed": "CC(=O)c1[c]cncc1 + [F] (fluorine atom)", "enthalpy_of_homolysis_kcal_per_mol": 123.1}
{"bond": "C-H", "radicals_formed": "[CH2]C(=O)c1ccncc1F + [H] (hydrogen atom)", "enthalpy_of_homolysis_kcal_per_mol": 96.1}
{"bond": "C-H", "radicals_formed": "CC(=O)c1[c]cncc1F + [H] (hydrogen atom)", "enthalpy_of_homolysis_kcal_per_mol": 114.9}
{"bond": "C-H", "radicals_formed": "CC(=O)c1c[c]ncc1F + [H] (hydrogen atom)", "enthalpy_of_homolysis_kcal_per_mol": 109.2}
{"bond": "C-H", "radicals_formed": "CC(=O)c1ccn[c]c1F + [H] (hydrogen atom)", "enthalpy_of_homolysis_kcal_per_mol": 108.2}

CC(=O)c1ccncc1N(C)C:

{"bond": "C-C", "radicals_formed": "[CH3] (methyl radical) + CN(C)c1cnccc1[C]=O", "enthalpy_of_homolysis_kcal_per_mol": 84.0}
{"bond": "C-C", "radicals_formed": "C[C]=O (acetyl radical) + CN(C)c1[c]ccnc1", "enthalpy_of_homolysis_kcal_per_mol": 91.9}
{"bond": "C-N", "radicals_formed": "CC(=O)c1[c]cncc1 + C[N]C", "enthalpy_of_homolysis_kcal_per_mol": 91.2}
{"bond": "C-N", "radicals_formed": "C[N]c1cnccc1C(C)=O + [CH3] (methyl radical)", "enthalpy_of_homolysis_kcal_per_mol": 69.6}
{"bond": "C-H", "radicals_formed": "[CH2]C(=O)c1ccncc1N(C)C + [H] (hydrogen atom)", "enthalpy_of_homolysis_kcal_per_mol": 95.0}
{"bond": "C-H", "radicals_formed": "CC(=O)c1[c]cncc1N(C)C + [H] (hydrogen atom)", "enthalpy_of_homolysis_kcal_per_mol": 113.7}
{"bond": "C-H", "radicals_formed": "CC(=O)c1c[c]ncc1N(C)C + [H] (hydrogen atom)", "enthalpy_of_homolysis_kcal_per_mol": 108.2}
{"bond": "C-H", "radicals_formed": "CC(=O)c1ccn[c]c1N(C)C + [H] (hydrogen atom)", "enthalpy_of_homolysis_kcal_per_mol": 105.1}
{"bond": "C-H", "radicals_formed": "[CH2]N(C)c1cnccc1C(C)=O + [H] (hydrogen atom)", "enthalpy_of_homolysis_kcal_per_mol": 91.9}